One bond to hydrogen stretched or pressed, calculated positions (Å) and forces (kJ/mol/Å, ±0.9). Atoms in the order of the SMILES, hydrogens last

molecule               bond    relaxed length (Å)  length (Å)  force on H, away from its neighbour (kJ/mol/Å)  energy above the relaxed shape (kJ/mol)
COCCC(=S)OCS(C)(=O)=O  C8–H21  1.088               1.001       362.6                                           14.5

COCCC(=S)OCS(C)(=O)=O:

atom  x (Å)   y (Å)   z (Å)   Fx (kJ/mol/Å)  Fy (kJ/mol/Å)  Fz (kJ/mol/Å)
C1    -1.309  -0.628  -2.197  1.8            -0.9           0.6
O2    0.010   -0.372  -1.752  -1.9           0.9            -0.5
C3    0.631   -1.547  -1.278  -0.7           -0.1           -0.1
C4    1.962   -1.151  -0.665  0.7            3.1            -1.2
C5    1.770   -0.123  0.415   -0.4           2.3            0.5
S6    2.560   1.294   0.508   -2.9           -2.7           2.5
O7    0.840   -0.572  1.277   -0.8           -9.5           -6.7
C8    0.318   0.283   2.269   -207.0         -263.0         -65.6
S9    -1.292  0.908   1.773   -4.8           -3.6           -0.7
C10   -0.950  2.026   0.457   1.4            1.7            2.3
O11   -1.769  1.641   2.908   1.4            0.6            0.0
O12   -2.047  -0.188  1.243   -1.2           -0.9           -0.7
H13   -1.310  -1.359  -3.010  -0.1           -0.2           0.0
H14   -1.929  -0.994  -1.375  0.0            0.0            0.4
H15   -1.713  0.311   -2.564  0.0            0.6            -0.3
H16   0.795   -2.250  -2.101  0.0            -0.6           -0.4
H17   -0.006  -2.028  -0.530  -0.1           -0.2           -0.1
H18   2.428   -2.035  -0.225  0.7            -1.7           1.1
H19   2.630   -0.740  -1.416  -0.3           -0.5           0.6
H20   0.119   -0.310  3.158   -4.3           -3.2           -2.1
H21   0.927   1.053   2.466   219.6          279.3          72.4
H22   -0.315  2.827   0.826   -0.9           -1.1           -0.6
H23   -1.922  2.412   0.156   -0.5           0.8            -0.5
H24   -0.480  1.481   -0.358  0.4            -1.2           -1.1